Deprotonation enthalpies of CC(C)(C)C1CC(Br)CCC1=O (calculated, isolated molecules, 298.15 K, from a machine-learned potential, ±0.5 kcal/mol):

ion formed	atom	deprotonation enthalpy (kcal/mol)
CC(C)(C)[C-]1CC(Br)CCC1=O	C	356.8
CC(C)(C)C1CC(Br)C[CH-]C1=O	C	357.4